Calculated geometry (gas phase, Å, at the energy minimum):

35
C9H20N4O2
C -0.653 0.816 -1.797
N -0.663 -0.926 -0.002
H -2.371 -0.972 -1.166
H -0.658 -0.078 -2.418
H -2.307 -2.160 0.134
H 2.264 2.193 -1.297
H 0.972 1.380 -3.124
H -0.543 -2.282 1.576
H -4.263 1.989 3.002
C 3.761 -1.090 0.333
H 3.430 -0.530 1.207
H 3.676 0.560 -1.058
O 1.859 -0.442 -1.047
C 3.273 -0.454 -0.955
C -0.172 -1.291 1.316
H 3.383 -2.108 0.412
C 1.253 0.652 -0.376
O -3.910 1.481 2.271
H -1.640 1.274 -1.840
N -3.762 0.190 2.857
H -3.088 -1.616 2.295
H -0.661 1.157 0.346
C -2.092 -1.124 -0.126
H 3.624 -1.027 -1.812
H -3.046 0.689 0.453
H 1.686 0.766 0.620
N -2.956 -0.285 0.688
H 4.850 -1.121 0.349
C -0.259 0.420 -0.365
C 0.450 1.787 -2.255
H 0.915 -1.338 1.295
C -3.256 -0.596 1.978
H -0.479 -0.588 2.103
N 1.322 1.903 -1.079
H 0.059 2.768 -2.520

Structure: CCO[C@H]1NCC[C@H]1N(C)CN/C=N\O

35
C9H20N4O2
N 0.895 -0.670 -1.189
H 1.876 2.655 1.127
C -2.269 1.961 0.465
H -4.112 2.146 1.544
C -3.191 1.567 1.593
N 0.400 2.813 -0.353
H 2.146 -1.900 0.028
H 2.387 3.526 -0.315
C 1.014 0.480 -0.304
C -0.153 1.472 -0.457
H 2.429 1.429 -1.620
H -1.037 -1.088 0.967
N -0.687 -1.789 0.339
N 0.054 -3.973 0.113
H 0.337 3.279 -1.247
H 1.020 0.163 0.751
H -0.362 -2.250 -1.643
H -2.011 3.020 0.516
H -2.715 1.753 2.553
C 2.252 1.338 -0.546
H 0.515 -5.779 0.295
H -0.769 -3.222 1.847
C -0.371 -1.366 -1.010
C -0.466 -3.042 0.820
C 1.809 2.676 0.038
H -1.172 -0.708 -1.338
H -2.739 1.771 -0.508
H -3.447 0.510 1.531
H -0.650 1.356 -1.426
H 3.147 0.939 -0.073
H 1.884 -2.453 -1.630
O 0.100 -5.162 0.899
C 2.029 -1.570 -1.013
H 2.943 -1.069 -1.325
O -1.084 1.186 0.570

Structure: CCO[C@H]1NCC[C@@H]1N(C)CN/C=N/O

22
C8H11NO2
H 1.895 -0.029 -2.821
H 0.528 1.417 0.335
H 2.327 0.792 -1.323
H 0.357 1.880 -3.439
H 1.705 -0.866 -1.282
C 1.614 0.099 -1.776
O -0.429 -1.565 -0.009
C -0.801 -1.399 2.807
C -0.209 0.815 -0.207
O -0.975 -1.224 4.139
H -1.101 -2.077 4.563
H -0.488 -0.065 -2.120
N -0.916 -3.918 2.233
C -0.407 -0.482 0.542
H -0.587 0.637 2.453
H -1.154 1.365 -0.126
C 0.198 0.651 -1.664
H 0.747 2.725 -1.944
H -0.935 2.376 -2.346
C 0.081 1.984 -2.391
C -0.847 -2.770 2.373
C -0.603 -0.346 2.002

Structure: CC(C)CC(=O)/C=C(/O)C#N

15
C5H8OSi
H 1.434 -0.767 -0.197
C 0.524 1.143 0.065
H -0.380 -1.503 3.554
C 0.112 -1.083 2.712
C 0.683 -0.615 1.760
H 2.328 0.321 0.851
H -1.507 -0.395 -3.036
H -2.424 -1.034 -0.908
H -0.172 -1.674 -1.499
C 1.326 -0.022 0.589
H 0.491 2.003 0.726
Si -1.196 -0.622 -1.613
H -1.332 1.789 -0.831
O 0.710 1.471 -1.301
C -0.597 0.989 -0.872

Structure: C#CC[C@H]1O[C@H]1[SiH3]